Geometry of O/N=C\[C@@H]1CCOCC[C@@H](NO)C1, C8H16N2O3, calculated (gas phase, Å, at the energy minimum):

29
O/N=C\[C@@H]1CCOCC[C@@H](NO)C1
N -1.176 1.574 0.706
O -0.716 1.890 2.027
H -0.843 -0.964 3.964
C 0.011 -1.841 -1.647
C 0.940 -1.799 -0.448
H 1.615 1.155 0.971
H -0.999 -2.113 -1.326
H -1.711 0.347 -2.959
H -0.803 1.045 2.487
O -0.615 -0.803 3.046
C 1.059 0.715 0.144
H 1.970 -1.667 -0.789
H 0.179 1.918 -2.339
H 1.745 0.643 -0.700
H -1.416 2.332 -1.742
H -0.483 -0.690 0.735
H -1.735 -0.181 -1.273
C 0.593 -0.703 0.569
N 0.768 -1.127 3.036
H -1.834 2.319 0.506
C -0.048 1.715 -0.216
H 2.322 -1.287 1.845
H 0.396 2.713 -0.109
C -1.105 0.247 -2.055
H 0.886 -2.778 0.038
H 0.353 -2.604 -2.347
O -0.016 -0.615 -2.350
C 1.261 -1.055 1.862
C -0.598 1.612 -1.635

Rotational constants (GHz): 1.051, 0.686, 0.486